Computed enthalpies of isomers of C9H12F3N3O2S (gas phase, 298.15 K, ±0.012 eV)

| isomer | relative enthalpy (eV) |
| --- | --- |
| C[C@@H]1CCC[C@H](Sc2nnon2)[C@H]1OC(F)(F)F | 0.035 |
| C[C@@H]1CCC[C@@H](Sc2nnon2)[C@H]1OC(F)(F)F | 0.025 |
| C[C@@H]1CCC[C@@H](Sc2nnon2)[C@@H]1OC(F)(F)F | 0.001 |
| C[C@@H]1CCC[C@H](Sc2nnon2)[C@@H]1OC(F)(F)F | 0.000 |